Reaction enthalpies from bond strengths (computed, gas phase, 298.15 K, bond dissociation enthalpies in kJ/mol, ±2 kJ/mol)

Cc1ccc2cccc(F)c2c1 + hydrogen ([H][H]) → methane (C) + 1-fluoronaphthalene (Fc1cccc2ccccc12)
Broken: C-C in Cc1ccc2cccc(F)c2c1 435.0, H-H in hydrogen ([H][H]) 435.4
Formed: C-H in methane (C) 438.0, C-H in 1-fluoronaphthalene (Fc1cccc2ccccc12) 472.7
ΔH = 870.4 - 910.7 = -40.3 kJ/mol